# Computed heats of reaction (gas phase, 298.15 K, ±4 kJ/mol)

reaction: reaction enthalpy (kJ/mol), Gibbs energy of reaction (kJ/mol), log10 K
- C=CSC(C=C)c1ccc(C)cc1 + BrBr ⇌ C=CC(SC(Br)CBr)c1ccc(C)cc1: -117.7, -66.3, 11.6
- C=CSC(C=C)c1ccc(C)cc1 + C ⇌ C=C + C=CSC(C)c1ccc(C)cc1: 18.3, 14.8, -2.6
- C=CSC(C=C)c1ccc(C)cc1 + O[N+](=O)[O-] ⇌ C=CSC(C=C)c1ccc(C)cc1[N+](=O)[O-] + O: -113.8, -106.0, 18.6
- C=CSC(C=C)c1ccc(C)cc1 + O[N+](=O)[O-] ⇌ C=CSC(C=C)c1ccc(C)c([N+](=O)[O-])c1 + O: -119.6, -109.3, 19.1